Calculated positions (Å), relaxed positions (Å), forces (eV/Å, ±0.009) and work on the way back, half of force times distance (eV), a distorted molecule. Atoms in the order of the SMILES, hydrogens last

## O=C(/C=C/[SiH3])OCC(F)(F)F

18
positions, relaxed positions, forces, work
O 1.119 -0.989 -1.097 1.119 -0.989 -1.097 -0.009 -0.043 -0.005 0.000
C 0.365 -0.366 -0.397 0.365 -0.366 -0.397 0.043 0.059 0.015 0.000
C 0.613 0.970 0.194 0.613 0.970 0.194 -0.029 -0.028 -0.003 0.000
C 1.778 1.598 -0.004 1.778 1.598 -0.004 0.012 -0.019 -0.019 0.000
Si 2.155 3.274 0.706 2.155 3.274 0.706 -0.002 0.030 -0.008 0.000
O -0.858 -0.822 -0.044 -0.858 -0.822 -0.044 -0.005 -0.063 0.015 0.000
C -1.166 -2.103 -0.567 -1.166 -2.103 -0.567 -0.455 0.682 -0.290 0.000
C -2.537 -2.463 -0.055 -2.537 -2.463 -0.055 -2.184 1.125 -0.335 0.000
F -3.649 -1.416 -0.527 -3.463 -1.590 -0.448 3.415 -3.246 1.444 0.657
F -2.879 -3.666 -0.527 -2.879 -3.666 -0.527 -0.239 1.153 0.123 0.000
F -2.572 -2.520 1.276 -2.572 -2.520 1.276 -0.444 0.457 -1.031 0.000
H -0.190 1.392 0.784 -0.190 1.392 0.784 0.000 0.001 -0.006 0.000
H 2.509 1.073 -0.614 2.509 1.073 -0.614 -0.007 0.002 0.006 0.000
H 0.965 3.748 1.435 0.965 3.748 1.435 -0.002 0.000 0.007 0.000
H 2.489 4.214 -0.381 2.489 4.214 -0.381 -0.004 -0.008 0.006 0.000
H 3.306 3.186 1.623 3.306 3.186 1.623 0.008 -0.006 0.003 0.000
H -1.182 -2.090 -1.655 -1.182 -2.090 -1.655 0.002 -0.005 0.006 0.000
H -0.450 -2.848 -0.227 -0.450 -2.848 -0.227 -0.102 -0.089 0.073 0.000

Sum of the work: 0.657 eV. Energy above the relaxed shape: 0.857 eV